## Enthalpies of isomers of C11H15ClFN5O2, calculated (gas phase, 298.15 K, machine-learned potential, ±0.3 kcal/mol)

isomer	ΔH relative to the lowest isomer listed (kcal/mol)
C[C@]1(F)C[C@@H]2[C@H](NCO[C@H]2COc2cc(Cl)nnn2)N1	0.0
C[C@]1(F)C[C@@H]2[C@H](NCO[C@@H]2COc2cc(Cl)nnn2)N1	3.0
C[C@]1(F)C[C@H]2[C@@H](NCO[C@@H]2COc2cc(Cl)nnn2)N1	4.4
C[C@]1(F)C[C@H]2[C@@H](NCO[C@H]2COc2cc(Cl)nnn2)N1	6.6